Computed conformers of C[C@H]1N[C@H](S(N)(=O)=O)S[C@@H]2COCN[C@@H]12 (gas phase, atoms numbered as in the SMILES, hydrogens last, machine-learned potential, ±0.1 kcal/mol)

conformer	shape	relative energy (kcal/mol)
1	N3-C4-S5-N6 69°; C4-S5-N6-H22 132°; C1 on C2 axial; S5 on C4 equatorial; C11 on C10 equatorial; N14 on C15 equatorial; S9 on C10 equatorial; C2 on C15 equatorial	0.00
2	N3-C4-S5-N6 -48°; C4-S5-N6-H22 -112°; C1 on C2 axial; S5 on C4 equatorial; C11 on C10 equatorial; N14 on C15 equatorial; S9 on C10 equatorial; C2 on C15 equatorial	0.53
3	N3-C4-S5-N6 -168°; C4-S5-N6-H22 -121°; C1 on C2 axial; S5 on C4 equatorial; C11 on C10 equatorial; N14 on C15 equatorial; S9 on C10 equatorial; C2 on C15 equatorial	1.01
4	N3-C4-S5-N6 173°; C4-S5-N6-H22 -125°	1.03
5	N3-C4-S5-N6 178°; C4-S5-N6-H22 66°	1.52